Conformers (calculated, gas phase, atoms numbered as in the SMILES, hydrogens last, machine-learned potential, ±0.004 eV)

C#CC[C@H]1O[C@H]1c1ccccc1:

conformer	shape	ΔE (eV)
1	C2-C3-C4-O5 -168°; O5-C6-C7-C8 -4°	0.000
2	C2-C3-C4-O5 77°; O5-C6-C7-C8 -1°	0.029

O=C(Nc1cccc(/N=N/C2CCCCC2)c1)Nc1nnsn1:

conformer	shape	ΔE (eV)
1	O1-C2-N3-C4 0°; C2-N3-C4-C5 2°; C7-C8-N9-N10 2°; N9-N10-C11-C12 120°; O1-C2-N18-C19 -180°; N10 on C11 equatorial; hydrogen bond N3-H···N23 1.96 Å	0.000
2	O1-C2-N3-C4 0°; C2-N3-C4-C5 -178°; C7-C8-N9-N10 -9°; N9-N10-C11-C12 116°; O1-C2-N18-C19 -179°; N10 on C11 equatorial; hydrogen bond N3-H···N20 1.93 Å	0.046
3	O1-C2-N3-C4 1°; C2-N3-C4-C5 -179°; C7-C8-N9-N10 -171°; N9-N10-C11-C12 -4°; O1-C2-N18-C19 -178°; N10 on C11 equatorial; hydrogen bond N3-H···N20 1.93 Å	0.102
4	O1-C2-N3-C4 0°; C2-N3-C4-C5 2°; C7-C8-N9-N10 180°; N9-N10-C11-C12 124°; O1-C2-N18-C19 -180°; hydrogen bond N3-H···N23 1.96 Å	0.255
5	O1-C2-N3-C4 -3°; C2-N3-C4-C5 173°; C7-C8-N9-N10 18°; N9-N10-C11-C12 127°; O1-C2-N18-C19 -3°; N10 on C11 equatorial	0.348

C#CC(=O)CCC(=O)SC:

conformer	shape	ΔE (eV)
1	C2-C3-C5-C6 -177°; C3-C5-C6-C7 68°; C5-C6-C7-O8 23°; C6-C7-S9-C10 -177°	0.000
2	C2-C3-C5-C6 176°; C3-C5-C6-C7 172°; C5-C6-C7-O8 -35°; C6-C7-S9-C10 177°	0.031
3	C2-C3-C5-C6 -180°; C3-C5-C6-C7 180°; C5-C6-C7-O8 0°; C6-C7-S9-C10 -180°	0.034